Bonds broken and formed, computed (gas phase, 298.15 K, bond dissociation enthalpies in kcal/mol, ±0.6 kcal/mol)

NC(=O)c1ccc2c(Cl)c[nH]c2c1 + O → NO + O=Cc1ccc2c(Cl)c[nH]c2c1; broken N-C in NC(=O)c1ccc2c(Cl)c[nH]c2c1 97.8, O-H in O 118.6; formed N-O in NO 63.6, C-H in O=Cc1ccc2c(Cl)c[nH]c2c1 90.9; ΔH 216.4 - 154.5 = 61.9 kcal/mol